# Reaction thermochemistry, computed (gas phase, 298.15 K, machine-learned potential, ±0.7 kcal/mol)

reaction: type, ΔH (kcal/mol)
- O=C(O)CC=NCC(F)(F)F + methylamine (CN) ⇌ CNC(=O)CC=NCC(F)(F)F + water (O): condensation of the acid with methylamine, -7.8
- O=C(O)CC=NCC(F)(F)F + chlorine (ClCl) ⇌ O=C(O)C(Cl)C=NCC(F)(F)F + hydrogen chloride (Cl): chlorination of a saturated carbon, -23.2
- O=C(O)CC=NCC(F)(F)F + chlorine (ClCl) ⇌ O=C(O)CC=NC(Cl)C(F)(F)F + hydrogen chloride (Cl): chlorination of a saturated carbon, -24.8
- O=C(O)CC=NCC(F)(F)F + hydrogen ([H][H]) ⇌ O=C(O)CCNCC(F)(F)F: hydrogenation of the C=N bond, -23.4
- c1cc(-c2ccncn2)ccn1 + nitric acid (O[N+](=O)[O-]) ⇌ O=[N+]([O-])c1cc(-c2ccncc2)ncn1 + water (O): nitration of the aromatic ring with nitric acid, -26.3
- c1cc(-c2ccncn2)ccn1 + chlorine (ClCl) ⇌ Clc1cncnc1-c1ccncc1 + hydrogen chloride (Cl): chlorination of the aromatic ring, -25.2
- c1cc(-c2ccncn2)ccn1 + nitric acid (O[N+](=O)[O-]) ⇌ O=[N+]([O-])c1cnccc1-c1ccncn1 + water (O): nitration of the aromatic ring with nitric acid, -23.2
- c1cc(-c2ccncn2)ccn1 + chlorine (ClCl) ⇌ Clc1cc(-c2ccncn2)ccn1 + hydrogen chloride (Cl): chlorination of the aromatic ring, -30.7